Isomers (computed, isolated molecules, 298.15 K, from a machine-learned potential, ±0.4 kcal/mol)

C19H27N3O:

| isomer | relative enthalpy (kcal/mol) |
| --- | --- |
| O=C(N[C@H]1CCC[C@@H]1/C=C/c1c[nH]cn1)[C@@]12CCCC[C@H]1CC2 | 7.4 |
| O=C(N[C@H]1CCC[C@H]1/C=C/c1c[nH]cn1)[C@@]12CCCC[C@H]1CC2 | 6.4 |
| O=C(N[C@H]1CCC[C@@H]1/C=C/c1c[nH]cn1)[C@]12CCCC[C@@H]1CC2 | 5.8 |
| O=C(N[C@H]1CCC[C@H]1/C=C\c1c[nH]cn1)[C@]12CCCC[C@H]1CC2 | 0.0 |

C9H15NO2:

| isomer | relative enthalpy (kcal/mol) |
| --- | --- |
| C=CCCOC(=O)/C=C/N(C)C | 2.5 |
| C=C(C)/C=C/C(=O)OCN(C)C | 0.4 |
| C=C(C)COC(=O)/C=C/N(C)C | 0.0 |